Computed reaction energies (gas phase, 298.15 K, from a machine-learned potential, ±2 kJ/mol):

reaction	heat of reaction (kJ/mol)	Gibbs energy of reaction (kJ/mol)
COC(O)CCN + ClCl → COC(O)C(Cl)CN + Cl	-132.4	-129.2
COC(O)CCN + ClCl → COC(O)CC(N)Cl + Cl	-144.1	-144.8
COC(O)CCN + C → CCCN + COCO	43.1	30.1
COC(O)CCN → COC=CCN + O	71.0	21.4
O=C1C=CC(=O)C(O)=C1 + [H][H] → O=C1C=CC(=O)C(O)C1	-68.8	-33.9
O=C1C=CC(=O)C(O)=C1 + O → O=C1C=CC(O)(O)C(O)=C1	12.8	58.3
O=C1C=CC(=O)C(O)=C1 + BrBr → O=C1C=CC(=O)C(O)(Br)C1Br	-61.0	-13.4
O=C1C=CC(=O)C(O)=C1 + O → O=C1C=CC(=O)C(O)C1O	13.7	61.9